## Computed deprotonation enthalpies (isolated molecules, 298.15 K, machine-learned potential, ±0.5 kcal/mol)

### Fc1ccc2c(F)c[nH]c2c1

ion formed: atom; deprotonation enthalpy (kcal/mol)
Fc1ccc2c(F)c[n-]c2c1: N; 341.8

### C=CS(=O)(=O)CCCF

C=CS(=O)(=O)[CH-]CCF: C; 358.0